Geometry (calculated, isolated molecules, Å, at the energy minimum)

25
C7H15ClO2
O -1.5356 1.0333 1.7091
C -2.0914 -1.1656 0.8742
C 1.5756 0.1617 -1.1669
H 0.1208 0.8067 2.9012
C -2.0609 -0.2329 2.0689
H 0.0529 2.2260 1.7987
H 2.5588 0.2695 -0.7019
H -0.4239 0.8311 -0.7271
H 0.6380 0.7022 -3.0405
H -1.0914 -1.4100 0.5353
H 1.2011 -1.7626 -0.2391
H 0.8410 1.9912 -0.2914
H 0.2444 -1.4556 -1.6949
C -0.1549 1.1596 1.9062
H -1.4722 -0.6794 2.8743
H 1.8980 1.8281 -2.5286
H 2.3337 0.2527 -3.1905
H -3.0745 -0.0695 2.4299
H 1.9536 -1.8616 -1.8324
Cl -2.8898 -2.6909 1.3431
H -2.6664 -0.7316 0.0616
O 0.6177 0.4147 1.0150
C 1.2244 -1.3183 -1.2323
C 1.6156 0.7758 -2.5603
C 0.5855 0.9254 -0.3116
SMILES: CC(C)COCOCCCl